**Heats of reaction (computed, isolated molecules, 298.15 K, machine-learned potential, ±2 kJ/mol)**

reaction: ΔH (kJ/mol)
- C#CC=COCO + bromine, BrBr ⇌ C#CC(Br)C(Br)OCO: -89
- C#CC=COCO + methane, C ⇌ acetylene, C#C + CC=COCO: 41
- C#CCC=COCC + hydrogen bromide, Br ⇌ C#CCC(Br)COCC: -60
- C#CCC=COCC + water, O ⇌ C#CCC(O)COCC: -39
- C#CCC=COCC=C + 1,3-butadiene, C=CC=C ⇌ C#CCC1CC=CCC1OCC=C: -169
- C#CCC=COCC=C + methane, C ⇌ propyne, C#CC + C=CCOC=CC: 4